Calculated reaction thermochemistry (isolated molecules, 298.15 K, machine-learned potential, ±3 kJ/mol)

reaction: type | heat of reaction (kJ/mol) | ΔG (kJ/mol)
CC(=O)Nn1ccnn1 + methane (C) ⇌ ethane (CC) + O=CNn1ccnn1: exchange of groups with methane | 43 | 40
CC(=O)Nn1ccnn1 + chlorine (ClCl) ⇌ O=C(CCl)Nn1ccnn1 + hydrogen chloride (Cl): chlorination of a saturated carbon | -99 | -98
CC(=O)Nn1ccnn1 + nitric acid (O[N+](=O)[O-]) ⇌ CC(=O)Nn1cc([N+](=O)[O-])nn1 + water (O): nitration of the aromatic ring with nitric acid | -95 | -90
CC(=O)Nn1ccnn1 + nitric acid (O[N+](=O)[O-]) ⇌ CC(=O)Nn1nncc1[N+](=O)[O-] + water (O): nitration of the aromatic ring with nitric acid | -76 | -72
CC(=O)Nn1ccnn1 + chlorine (ClCl) ⇌ CC(=O)Nn1nncc1Cl + hydrogen chloride (Cl): chlorination of the aromatic ring | -101 | -99
CC(=O)Nn1ccnn1 + water (O) ⇌ acetic acid (CC(=O)O) + Nn1ccnn1: hydrolysis of the C(=O)-N bond | -5 | -12
CC(=O)Nn1ccnn1 + chlorine (ClCl) ⇌ CC(=O)Nn1cc(Cl)nn1 + hydrogen chloride (Cl): chlorination of the aromatic ring | -106 | -104
CCn1ccnn1 + nitric acid (O[N+](=O)[O-]) ⇌ CCn1cc([N+](=O)[O-])nn1 + water (O): nitration of the aromatic ring with nitric acid | -104 | -99
CCn1ccnn1 + chlorine (ClCl) ⇌ CCn1nncc1Cl + hydrogen chloride (Cl): chlorination of the aromatic ring | -107 | -105
CCn1ccnn1 + chlorine (ClCl) ⇌ CCn1cc(Cl)nn1 + hydrogen chloride (Cl): chlorination of the aromatic ring | -110 | -108
CCn1ccnn1 + chlorine (ClCl) ⇌ ClCCn1ccnn1 + hydrogen chloride (Cl): chlorination of a saturated carbon | -115 | -112
CCn1ccnn1 + chlorine (ClCl) ⇌ CC(Cl)n1ccnn1 + hydrogen chloride (Cl): chlorination of a saturated carbon | -119 | -115
CCn1ccnn1 + nitric acid (O[N+](=O)[O-]) ⇌ CCn1nncc1[N+](=O)[O-] + water (O): nitration of the aromatic ring with nitric acid | -96 | -89
CS(=O)(=O)n1ccnn1 + chlorine (ClCl) ⇌ CS(=O)(=O)n1cc(Cl)nn1 + hydrogen chloride (Cl): chlorination of the aromatic ring | -105 | -103
CS(=O)(=O)n1ccnn1 + nitric acid (O[N+](=O)[O-]) ⇌ CS(=O)(=O)n1cc([N+](=O)[O-])nn1 + water (O): nitration of the aromatic ring with nitric acid | -99 | -93
CS(=O)(=O)n1ccnn1 + chlorine (ClCl) ⇌ CS(=O)(=O)n1nncc1Cl + hydrogen chloride (Cl): chlorination of the aromatic ring | -94 | -91
CS(=O)(=O)n1ccnn1 + nitric acid (O[N+](=O)[O-]) ⇌ CS(=O)(=O)n1nncc1[N+](=O)[O-] + water (O): nitration of the aromatic ring with nitric acid | -71 | -63
CS(=O)(=O)n1ccnn1 + chlorine (ClCl) ⇌ O=S(=O)(CCl)n1ccnn1 + hydrogen chloride (Cl): chlorination of a saturated carbon | -98 | -95
ClCn1ccnn1 + chlorine (ClCl) ⇌ ClC(Cl)n1ccnn1 + hydrogen chloride (Cl): chlorination of a saturated carbon | -101 | -98
ClCn1ccnn1 + chlorine (ClCl) ⇌ ClCn1cc(Cl)nn1 + hydrogen chloride (Cl): chlorination of the aromatic ring | -107 | -105
ClCn1ccnn1 + nitric acid (O[N+](=O)[O-]) ⇌ O=[N+]([O-])c1cnnn1CCl + water (O): nitration of the aromatic ring with nitric acid | -88 | -80
ClCn1ccnn1 + chlorine (ClCl) ⇌ ClCn1nncc1Cl + hydrogen chloride (Cl): chlorination of the aromatic ring | -103 | -101
ClCn1ccnn1 + water (O) ⇌ OCn1ccnn1 + hydrogen chloride (Cl): exchange of chlorine for hydroxyl | 1 | 3
ClCn1ccnn1 + nitric acid (O[N+](=O)[O-]) ⇌ O=[N+]([O-])c1cn(CCl)nn1 + water (O): nitration of the aromatic ring with nitric acid | -97 | -92
FCn1ccnn1 + chlorine (ClCl) ⇌ FCn1cc(Cl)nn1 + hydrogen chloride (Cl): chlorination of the aromatic ring | -107 | -105
FCn1ccnn1 + nitric acid (O[N+](=O)[O-]) ⇌ O=[N+]([O-])c1cnnn1CF + water (O): nitration of the aromatic ring with nitric acid | -86 | -80
FCn1ccnn1 + nitric acid (O[N+](=O)[O-]) ⇌ O=[N+]([O-])c1cn(CF)nn1 + water (O): nitration of the aromatic ring with nitric acid | -96 | -92
FCn1ccnn1 + chlorine (ClCl) ⇌ FCn1nncc1Cl + hydrogen chloride (Cl): chlorination of the aromatic ring | -102 | -100
FCn1ccnn1 + chlorine (ClCl) ⇌ FC(Cl)n1ccnn1 + hydrogen chloride (Cl): chlorination of a saturated carbon | -114 | -112
Fn1ccnn1 + chlorine (ClCl) ⇌ Fn1cc(Cl)nn1 + hydrogen chloride (Cl): chlorination of the aromatic ring | -105 | -104
Fn1ccnn1 + nitric acid (O[N+](=O)[O-]) ⇌ O=[N+]([O-])c1cnnn1F + water (O): nitration of the aromatic ring with nitric acid | -66 | -61
Fn1ccnn1 + nitric acid (O[N+](=O)[O-]) ⇌ O=[N+]([O-])c1cn(F)nn1 + water (O): nitration of the aromatic ring with nitric acid | -92 | -87
Fn1ccnn1 + chlorine (ClCl) ⇌ Fn1nncc1Cl + hydrogen chloride (Cl): chlorination of the aromatic ring | -92 | -91